**Enthalpies of homolysis, calculated (gas phase, 298.15 K, some bonds left out, from a machine-learned potential, ±2 kJ/mol)**

C=Cc1ccc2cccc(C#N)c2c1:

| bond | radicals formed | enthalpy of homolysis (kJ/mol) |
| --- | --- | --- |
| C-C | C=Cc1ccc2ccc[c]c2c1 + [C]#N | 564.1 |
| C-C | [CH]=C + N#Cc1cccc2cc[c]cc12 | 489.5 |
| C-H | C=Cc1ccc2cc[c]c(C#N)c2c1 + [H] | 478.9 |
| C-H | C=Cc1[c]c2c(C#N)cccc2cc1 + [H] | 478.5 |
| C-H | C=Cc1ccc2c[c]cc(C#N)c2c1 + [H] | 475.4 |
| C-H | C=Cc1ccc2[c]ccc(C#N)c2c1 + [H] | 474.4 |
| C-H | C=Cc1c[c]c2cccc(C#N)c2c1 + [H] | 474.3 |
| C-H | C=Cc1[c]cc2cccc(C#N)c2c1 + [H] | 470.4 |
| C-H | [CH]=Cc1ccc2cccc(C#N)c2c1 + [H] | 463.8 |
| C-H | C=[C]c1ccc2cccc(C#N)c2c1 + [H] | 428.4 |

C=Cc1ccc2cccc(C(C)=O)c2c1:

| bond | radicals formed | enthalpy of homolysis (kJ/mol) |
| --- | --- | --- |
| C-C | [CH]=C + CC(=O)c1cccc2cc[c]cc12 | 487.4 |
| C-H | C=Cc1ccc2c[c]cc(C(C)=O)c2c1 + [H] | 473.3 |
| C-H | C=Cc1ccc2[c]ccc(C(C)=O)c2c1 + [H] | 472.9 |
| C-H | C=Cc1c[c]c2cccc(C(C)=O)c2c1 + [H] | 472.4 |
| C-H | C=Cc1[c]cc2cccc(C(C)=O)c2c1 + [H] | 469.4 |
| C-H | C=Cc1[c]c2c(C(C)=O)cccc2cc1 + [H] | 465.4 |
| C-H | [CH]=Cc1ccc2cccc(C(C)=O)c2c1 + [H] | 463.6 |
| C-H | C=Cc1ccc2cc[c]c(C(C)=O)c2c1 + [H] | 463.4 |
| C-H | C=[C]c1ccc2cccc(C(C)=O)c2c1 + [H] | 428.4 |
| C-H | [CH2]C(=O)c1cccc2ccc(C=C)cc12 + [H] | 400.8 |
| C-C | C=Cc1ccc2ccc[c]c2c1 + C[C]=O | 398.7 |
| C-C | C=Cc1ccc2cccc([C]=O)c2c1 + [CH3] | 344.0 |

C=Cc1ccc2cccc(C(N)=O)c2c1:

| bond | radicals formed | enthalpy of homolysis (kJ/mol) |
| --- | --- | --- |
| C-C | [CH]=C + NC(=O)c1cccc2cc[c]cc12 | 488.0 |
| C-H | C=Cc1ccc2[c]ccc(C(N)=O)c2c1 + [H] | 473.3 |
| C-H | C=Cc1ccc2c[c]cc(C(N)=O)c2c1 + [H] | 473.0 |
| C-H | C=Cc1[c]c2c(C(N)=O)cccc2cc1 + [H] | 473.0 |
| C-H | C=Cc1c[c]c2cccc(C(N)=O)c2c1 + [H] | 472.7 |
| C-H | C=Cc1[c]cc2cccc(C(N)=O)c2c1 + [H] | 469.4 |
| C-H | C=Cc1ccc2cc[c]c(C(N)=O)c2c1 + [H] | 465.9 |
| C-H | [CH]=Cc1ccc2cccc(C(N)=O)c2c1 + [H] | 463.7 |
| N-H | C=Cc1ccc2cccc(C([NH])=O)c2c1 + [H] | 462.7 |
| C-H | C=[C]c1ccc2cccc(C(N)=O)c2c1 + [H] | 429.7 |
| C-C | C=Cc1ccc2ccc[c]c2c1 + N[C]=O | 415.5 |
| C-N | C=Cc1ccc2cccc([C]=O)c2c1 + [NH2] | 404.1 |

C=Cc1ccc2cccc(C=C)c2c1:

| bond | radicals formed | enthalpy of homolysis (kJ/mol) |
| --- | --- | --- |
| C-C | [CH]=C + C=Cc1cccc2cc[c]cc12 | 487.7 |
| C-C | C=Cc1ccc2ccc[c]c2c1 + [CH]=C | 480.8 |
| C-H | C=Cc1ccc2[c]ccc(C=C)c2c1 + [H] | 474.0 |
| C-H | C=Cc1c[c]c2cccc(C=C)c2c1 + [H] | 472.3 |
| C-H | C=Cc1ccc2c[c]cc(C=C)c2c1 + [H] | 471.7 |
| C-H | C=Cc1ccc2cc[c]c(C=C)c2c1 + [H] | 471.6 |
| C-H | C=Cc1[c]cc2cccc(C=C)c2c1 + [H] | 469.7 |
| C-H | C=Cc1[c]c2c(C=C)cccc2cc1 + [H] | 468.9 |
| C-H | [CH]=Cc1ccc2cccc(C=C)c2c1 + [H] | 467.6 |
| C-H | C=[C]c1ccc2cccc(C=C)c2c1 + [H] | 428.6 |
| C-H | C=[C]c1cccc2ccc(C=C)cc12 + [H] | 414.0 |

C=Cc1ccc2cccc(F)c2c1:

| bond | radicals formed | enthalpy of homolysis (kJ/mol) |
| --- | --- | --- |
| C-F | C=Cc1ccc2ccc[c]c2c1 + [F] | 529.8 |
| C-C | [CH]=C + Fc1cccc2cc[c]cc12 | 488.6 |
| C-H | C=Cc1ccc2cc[c]c(F)c2c1 + [H] | 483.0 |
| C-H | C=Cc1[c]c2c(F)cccc2cc1 + [H] | 478.9 |
| C-H | C=Cc1ccc2[c]ccc(F)c2c1 + [H] | 476.8 |
| C-H | C=Cc1c[c]c2cccc(F)c2c1 + [H] | 473.6 |
| C-H | C=Cc1ccc2c[c]cc(F)c2c1 + [H] | 473.4 |
| C-H | C=Cc1[c]cc2cccc(F)c2c1 + [H] | 469.6 |
| C-H | [CH]=Cc1ccc2cccc(F)c2c1 + [H] | 463.9 |
| C-H | C=[C]c1ccc2cccc(F)c2c1 + [H] | 429.4 |

C=Cc1ccc2cccc(N(C)C)c2c1:

| bond | radicals formed | enthalpy of homolysis (kJ/mol) |
| --- | --- | --- |
| C-C | [CH]=C + CN(C)c1cccc2cc[c]cc12 | 487.6 |
| C-H | C=Cc1ccc2[c]ccc(N(C)C)c2c1 + [H] | 475.3 |
| C-H | C=Cc1c[c]c2cccc(N(C)C)c2c1 + [H] | 472.2 |
| C-H | C=Cc1[c]c2c(N(C)C)cccc2cc1 + [H] | 470.8 |
| C-H | C=Cc1ccc2cc[c]c(N(C)C)c2c1 + [H] | 469.7 |
| C-H | C=Cc1ccc2c[c]cc(N(C)C)c2c1 + [H] | 469.7 |
| C-H | C=Cc1[c]cc2cccc(N(C)C)c2c1 + [H] | 469.2 |
| C-H | [CH]=Cc1ccc2cccc(N(C)C)c2c1 + [H] | 468.2 |
| C-H | C=[C]c1ccc2cccc(N(C)C)c2c1 + [H] | 429.0 |
| C-N | C=Cc1ccc2ccc[c]c2c1 + C[N]C | 393.0 |
| C-H | [CH2]N(C)c1cccc2ccc(C=C)cc12 + [H] | 384.2 |
| C-N | C=Cc1ccc2cccc([N]C)c2c1 + [CH3] | 275.0 |

C=Cc1ccc2cccc(N)c2c1:

| bond | radicals formed | enthalpy of homolysis (kJ/mol) |
| --- | --- | --- |
| C-C | [CH]=C + Nc1cccc2cc[c]cc12 | 488.2 |
| C-H | C=Cc1ccc2[c]ccc(N)c2c1 + [H] | 476.8 |
| C-H | C=Cc1ccc2cc[c]c(N)c2c1 + [H] | 474.2 |
| C-H | C=Cc1c[c]c2cccc(N)c2c1 + [H] | 472.3 |
| C-H | C=Cc1ccc2c[c]cc(N)c2c1 + [H] | 471.1 |
| C-H | C=Cc1[c]cc2cccc(N)c2c1 + [H] | 469.6 |
| C-H | C=Cc1[c]c2c(N)cccc2cc1 + [H] | 467.0 |
| C-H | [CH]=Cc1ccc2cccc(N)c2c1 + [H] | 464.2 |
| C-N | C=Cc1ccc2ccc[c]c2c1 + [NH2] | 435.3 |
| C-H | C=[C]c1ccc2cccc(N)c2c1 + [H] | 428.0 |
| N-H | C=Cc1ccc2cccc([NH])c2c1 + [H] | 362.1 |

C=Cc1ccc2cccc(NC(C)=O)c2c1:

| bond | radicals formed | enthalpy of homolysis (kJ/mol) |
| --- | --- | --- |
| C-C | [CH]=C + CC(=O)Nc1cccc2cc[c]cc12 | 488.3 |
| C-H | C=Cc1ccc2[c]ccc(NC(C)=O)c2c1 + [H] | 476.0 |
| C-H | C=Cc1c[c]c2cccc(NC(C)=O)c2c1 + [H] | 472.9 |
| C-H | C=Cc1ccc2cc[c]c(NC(C)=O)c2c1 + [H] | 472.4 |
| C-H | C=Cc1ccc2c[c]cc(NC(C)=O)c2c1 + [H] | 471.8 |
| C-H | C=Cc1[c]cc2cccc(NC(C)=O)c2c1 + [H] | 470.5 |
| C-H | [CH]=Cc1ccc2cccc(NC(C)=O)c2c1 + [H] | 464.4 |
| C-H | C=Cc1[c]c2c(NC(C)=O)cccc2cc1 + [H] | 460.9 |
| C-N | C=Cc1ccc2ccc[c]c2c1 + CC([NH])=O | 454.4 |
| C-H | C=[C]c1ccc2cccc(NC(C)=O)c2c1 + [H] | 428.2 |
| C-H | [CH2]C(=O)Nc1cccc2ccc(C=C)cc12 + [H] | 412.2 |
| N-H | C=Cc1ccc2cccc([N]C(C)=O)c2c1 + [H] | 380.2 |
| C-C | C=Cc1ccc2cccc(N[C]=O)c2c1 + [CH3] | 367.3 |
| C-N | C=Cc1ccc2cccc([NH])c2c1 + C[C]=O | 324.6 |